Bond lengths and angles, calculated (isolated molecules, atoms numbered as in the SMILES, hydrogens last)

FC(F)(F)O[C@H]1CN[C@@H](/C=N\c2ccccc2)C1:

bond	length (Å)
F1-C2	1.321
C2-F3	1.339
C2-F4	1.341
C2-O5	1.336
O5-C6	1.453
C6-C7	1.526
C7-N8	1.461
N8-C9	1.474
C9-C10	1.503
C10=N11	1.272
N11-C12	1.413
C12:C13	1.395
C13:C14	1.388
C14:C15	1.392
C15:C16	1.390
C16:C17	1.391
C9-C18	1.552
C18-C6	1.527
C17:C12	1.396

angle	value (degrees)
F1-C2-F3	108.2
F1-C2-F4	108.2
F1-C2-O5	108.5
F3-C2-F4	106.2
F3-C2-O5	112.5
F4-C2-O5	113.0
C2-O5-C6	115.6
O5-C6-C7	109.4
O5-C6-C18	106.8
C7-C6-C18	103.5
C6-C7-N8	105.5
C7-N8-C9	104.1
N8-C9-C10	110.5
N8-C9-C18	106.6

FC(F)(F)O[C@H]1CN[C@@H]2CCOC[C@H]2C1:

bond	length (Å)
F1-C2	1.341
C2-F3	1.341
C2-F4	1.321
C2-O5	1.332
O5-C6	1.449
C6-C7	1.524
C7-N8	1.455
N8-C9	1.457
C9-C10	1.517
C10-C11	1.521
C11-O12	1.417
O12-C13	1.414
C13-C14	1.520
C14-C15	1.523
C15-C6	1.516
C14-C9	1.529

angle	value (degrees)
F1-C2-F3	106.1
F1-C2-F4	108.1
F1-C2-O5	112.7
F3-C2-F4	108.2
F3-C2-O5	112.9
F4-C2-O5	108.7
C2-O5-C6	115.7
O5-C6-C7	106.4
O5-C6-C15	110.1
C7-C6-C15	111.6
C6-C7-N8	113.4
C7-N8-C9	112.0
N8-C9-C10	111.6
N8-C9-C14	113.1

FC(F)(F)O[C@H]1CN[C@@H]2CCOC[C@@H]2C1:

bond	length (Å)
F1-C2	1.342
C2-F3	1.321
C2-F4	1.341
C2-O5	1.332
O5-C6	1.450
C6-C7	1.522
C7-N8	1.454
N8-C9	1.462
C9-C10	1.524
C10-C11	1.520
C11-O12	1.417
O12-C13	1.414
C13-C14	1.524
C14-C15	1.529
C15-C6	1.516
C14-C9	1.538

angle	value (degrees)
F1-C2-F3	108.2
F1-C2-F4	106.1
F1-C2-O5	112.9
F3-C2-F4	108.1
F3-C2-O5	108.7
F4-C2-O5	112.6
C2-O5-C6	115.6
O5-C6-C7	109.2
O5-C6-C15	106.9
C7-C6-C15	111.0
C6-C7-N8	112.5
C7-N8-C9	112.7
N8-C9-C10	110.4
N8-C9-C14	113.5

FC(F)(F)O[C@H]1CNCN1:

bond	length (Å)
F1-C2	1.322
C2-F3	1.343
C2-F4	1.342
C2-O5	1.331
O5-C6	1.476
C6-C7	1.542
C7-N8	1.469
N8-C9	1.449
C9-N10	1.471
N10-C6	1.418

angle	value (degrees)
F1-C2-F3	108.2
F1-C2-F4	107.9
F1-C2-O5	109.1
F3-C2-F4	106.0
F3-C2-O5	112.7
F4-C2-O5	112.7
C2-O5-C6	115.3
O5-C6-C7	109.3
O5-C6-N10	109.2
C7-C6-N10	103.5
C6-C7-N8	106.1
C7-N8-C9	104.2
N8-C9-N10	103.3
C9-N10-C6	105.5

FC(F)(F)O[C@H]1CNc2cn[nH]c21:

bond	length (Å)
F1-C2	1.346
C2-F3	1.318
C2-F4	1.341
C2-O5	1.334
O5-C6	1.457
C6-C7	1.544
C7-N8	1.483
N8-C9	1.407
C9:C10	1.406
C10:N11	1.339
N11:N12	1.342
N12:C13	1.353
C13-C6	1.481
C13:C9	1.366

angle	value (degrees)
F1-C2-F3	108.3
F1-C2-F4	105.8
F1-C2-O5	112.7
F3-C2-F4	108.2
F3-C2-O5	109.0
F4-C2-O5	112.7
C2-O5-C6	114.6
O5-C6-C7	107.9
O5-C6-C13	112.4
C7-C6-C13	99.9
C6-C7-N8	107.3
C7-N8-C9	104.0
N8-C9-C10	141.8
N8-C9-C13	112.3

FC(F)(F)O[C@H]1CNc2conc2C1:

bond	length (Å)
F1-C2	1.341
C2-F3	1.338
C2-F4	1.319
C2-O5	1.337
O5-C6	1.441
C6-C7	1.524
C7-N8	1.459
N8-C9	1.397
C9:C10	1.356
C10:O11	1.353
O11:N12	1.385
N12:C13	1.307
C13-C14	1.494
C14-C6	1.522
C13:C9	1.421

angle	value (degrees)
F1-C2-F3	106.4
F1-C2-F4	108.4
F1-C2-O5	112.7
F3-C2-F4	108.4
F3-C2-O5	112.5
F4-C2-O5	108.4
C2-O5-C6	115.6
O5-C6-C7	108.7
O5-C6-C14	106.8
C7-C6-C14	111.7
C6-C7-N8	108.7
C7-N8-C9	112.7
N8-C9-C10	134.2
N8-C9-C13	122.0